## Conformers, computed (isolated molecules, atoms numbered as in the SMILES, hydrogens last, from a machine-learned potential, ±0.1 kcal/mol)

### CC(C)[C@@H]1C[C@H]1/C=C\CCl

| conformer | shape | ΔE (kcal/mol) |
| --- | --- | --- |
| 1 | C1-C2-C4-C5 -85°; C5-C6-C7-C8 -150°; C7-C8-C9-Cl10 -95° | 0.00 |
| 2 | C1-C2-C4-C5 152°; C5-C6-C7-C8 -149°; C7-C8-C9-Cl10 -105° | 0.05 |
| 3 | C1-C2-C4-C5 -84°; C5-C6-C7-C8 -149°; C7-C8-C9-Cl10 107° | 0.28 |
| 4 | C1-C2-C4-C5 -84°; C5-C6-C7-C8 -148°; C7-C8-C9-Cl10 113° | 0.28 |
| 5 | C1-C2-C4-C5 154°; C5-C6-C7-C8 -48°; C7-C8-C9-Cl10 112° | 1.50 |

### Fc1ncc(N[C@@H]2CCC[C@@H]2Cl)nn1

| conformer | shape | ΔE (kcal/mol) |
| --- | --- | --- |
| 1 | C4-C5-N6-C7 -168°; C5-N6-C7-C8 -174° | 0.00 |
| 2 | C4-C5-N6-C7 170°; C5-N6-C7-C8 -71° | 0.66 |
| 3 | C4-C5-N6-C7 -167°; C5-N6-C7-C8 -81° | 1.88 |